# Computed reaction thermochemistry (gas phase, 298.15 K, machine-learned potential, ±0.6 kcal/mol)

reaction: heat of reaction (kcal/mol)
- CCC(=O)N(C)CC(C)=O + hydroxylamine, NO = CCC(=O)N(C)CC(C)=NO + water, O: -10.0
- CCC(=O)N(C)CC(C)=O + chlorine, ClCl = CC(=O)CN(C)C(=O)C(C)Cl + hydrogen chloride, Cl: -28.0
- CCC(=O)N(C)CC(C)C + water, O = propionic acid, CCC(=O)O + CNCC(C)C: 5.9
- CCC(=O)N(C)CC(C)C + methane, C = ethane, CC + CCCN(C)C(=O)CC: 4.6
- CCC(=O)N(C)CC(F)(F)F + chlorine, ClCl = CCC(=O)N(CCl)CC(F)(F)F + hydrogen chloride, Cl: -30.8
- CCC(=O)N(C)CC(F)(F)F + water, O = propionic acid, CCC(=O)O + CNCC(F)(F)F: 4.2
- CCC(=O)N(C)CC1CC1 + chlorine, ClCl = CCC(=O)N(C)CC1CC1Cl + hydrogen chloride, Cl: -29.0
- CCC(=O)N(C)CC1CC1 + hydrogen, [H][H] = CCCCN(C)C(=O)CC: -36.1
- CCC(=O)N(C)CCN + methane, C = propane, CCC + CN(C=O)CCN: 6.9
- CCC(=O)N(C)CCN + chlorine, ClCl = CCC(=O)N(C)CC(N)Cl + hydrogen chloride, Cl: -36.1
- CCC(=O)N(C)CCO + chlorine, ClCl = CCC(=O)N(CCl)CCO + hydrogen chloride, Cl: -31.7
- CCC(=O)N(C)CCO + methane, C = CCC(=O)N(C)CC + methanol, CO: 6.8
- CCC(=O)N(C)CCOC + chlorine, ClCl = CCC(=O)N(C)CCOCCl + hydrogen chloride, Cl: -32.7
- CCC(=O)N(C)CCOC + water, O = propionic acid, CCC(=O)O + CNCCOC: 5.2
- CCC(=O)N(C)CCc1ccccc1 + nitric acid, O[N+](=O)[O-] = CCC(=O)N(C)CCc1cccc([N+](=O)[O-])c1 + water, O: -30.8
- CCC(=O)N(C)CCc1ccccc1 + chlorine, ClCl = CCC(=O)N(C)CC(Cl)c1ccccc1 + hydrogen chloride, Cl: -29.2
- CCC(=O)N(C)CCl + methane, C = propane, CCC + CN(C=O)CCl: 7.6
- CCC(=O)N(C)CCl + chlorine, ClCl = CC(Cl)C(=O)N(C)CCl + hydrogen chloride, Cl: -27.7
- CCC(=O)N(C)CN + chlorine, ClCl = CC(Cl)C(=O)N(C)CN + hydrogen chloride, Cl: -28.8
- CCC(=O)N(C)CN + methane, C = ethane, CC + CC(=O)N(C)CN: 2.4
- CCC(=O)N(C)CN(C)C + water, O = propionic acid, CCC(=O)O + CNCN(C)C: 5.3
- CCC(=O)N(C)CN(C)C + methane, C = ethane, CC + CC(=O)N(C)CN(C)C: 2.7
- CCC(=O)N(C)CNC(C)=O + methane, C = ethane, CC + CC(=O)NCN(C)C(C)=O: 2.6